Relaxed molecules, computed positions (Å). Atoms in no particular order

{"atoms": ["H", "C", "O", "H", "H", "N", "Cl", "O", "C", "C", "H", "H", "H", "C", "C", "C", "C", "O", "H", "H"],
 "positions": [[1.3, 2.323, -0.269], [-0.644, 2.112, -1.267], [2.381, 0.712, 1.639], [1.431, -0.143, -0.818], [0.843, -0.897, 3.036], [0.615, -0.693, 2.076], [-0.611, -1.318, -2.632], [-1.277, -1.991, 1.932], [0.714, 0.228, -0.082], [1.379, 0.147, 1.287], [0.387, -2.449, -0.843], [-1.382, -2.493, -0.748], [-0.557, 3.06, -1.78], [0.435, 1.681, -0.388], [-0.522, -1.86, -0.936], [-0.515, -0.678, 0.017], [-0.494, -1.22, 1.442], [-0.77, 2.212, 0.16], [-1.437, -0.109, -0.091], [-1.281, 1.373, -1.735]]}

Bonds of each atom but hydrogen, with their lengths:
C2: H13 1.081, C14 1.457, O18 1.436, H20 1.082
O3: C10 1.203
N6: H5 1.008, C10 1.383, C17 1.382
Cl7: C15 1.783
O8: C17 1.203
C9: H4 1.092, C10 1.524, C14 1.511, C16 1.530
C10: O3 1.203, N6 1.383, C9 1.524
C14: H1 1.084, C2 1.457, C9 1.511, O18 1.426
C15: Cl7 1.783, H11 1.087, H12 1.084, C16 1.518
C16: C9 1.530, C15 1.518, C17 1.525, H19 1.089
C17: N6 1.382, O8 1.203, C16 1.525
O18: C2 1.436, C14 1.426

Double bonds: O3=C10, O8=C17

SMILES: O=C1NC(=O)[C@H](CCl)[C@H]1[C@H]1CO1

Atoms in the order of the SMILES: O3, C10, N6, C17, O8, C16, C15, Cl7, C9, C14, C2, O18

---

{"atoms": ["H", "C", "C", "C", "H", "O", "H", "H", "N", "H", "C", "C"],
 "positions": [[-2.287, -2.888, 1.807], [0.707, 0.414, 0.394], [-1.25, -1.273, 0.6], [1.093, 1.154, -0.874], [1.427, 2.176, -0.719], [-0.125, 1.213, -1.652], [1.835, 0.602, -1.45], [0.465, 1.075, 1.228], [-0.986, 0.218, -1.211], [1.457, -0.299, 0.723], [-1.789, -2.133, 1.252], [-0.546, -0.258, -0.099]]}

Bonds of each atom but hydrogen, with their lengths:
C2: C4 1.518, H8 1.091, H10 1.086, C12 1.505
C3: C11 1.206, C12 1.419
C4: C2 1.518, H5 1.086, O6 1.446, H7 1.090
O6: C4 1.446, N9 1.388
N9: O6 1.388, C12 1.287
C11: H1 1.061, C3 1.206
C12: C2 1.505, C3 1.419, N9 1.287

Double bond: N9=C12
Triple bond: C3#C11

SMILES: C#CC1=NOCC1

Atoms in the order of the SMILES: C11, C3, C12, N9, O6, C4, C2

---

{"atoms": ["H", "C", "C", "C", "H", "H", "H", "H", "C", "O", "H", "H", "H", "Cl", "C", "H", "C", "C", "C"],
 "positions": [[-1.065, -0.954, -1.924], [-1.086, -1.856, -1.283], [-0.803, 0.648, 1.047], [1.427, -0.057, 0.2], [-2.3, -0.815, 1.093], [-0.166, 2.995, -0.018], [2.48, 0.144, 0.051], [0.112, 1.805, -1.306], [-0.502, -1.643, 0.107], [-1.534, -2.899, -1.683], [-1.43, 1.378, 1.546], [-0.606, -2.595, 0.63], [1.609, -2.055, -0.4], [2.075, 2.939, -0.695], [0.485, 2.196, -0.363], [1.06, 1.528, 1.564], [-1.287, -0.569, 0.799], [0.945, -1.276, -0.046], [0.585, 1.086, 0.682]]}

Bonds of each atom but hydrogen, with their lengths:
C2: H1 1.107, C9 1.523, O10 1.204
C3: H11 1.084, C17 1.333, C19 1.501
C4: H7 1.082, C18 1.334, C19 1.499
C9: C2 1.523, H12 1.091, C17 1.500, C18 1.501
O10: C2 1.204
Cl14: C15 1.786
C15: H6 1.087, H8 1.087, Cl14 1.786, C19 1.528
C17: C3 1.333, H5 1.083, C9 1.500
C18: C4 1.334, C9 1.501, H13 1.083
C19: C3 1.501, C4 1.499, C15 1.528, H16 1.095

Double bonds: C2=O10, C3=C17, C4=C18

SMILES: O=C[C@@H]1C=C[C@H](CCl)C=C1

Atoms in the order of the SMILES: O10, C2, C9, C17, C3, C19, C15, Cl14, C4, C18

---

{"atoms": ["C", "H", "C", "H", "C", "F", "H", "C", "C", "C", "C", "H", "H", "C", "C", "H", "C", "H", "C", "H", "H"],
 "positions": [[-0.408, 0.184, -1.212], [-2.259, -1.353, 0.081], [0.783, -0.248, -2.028], [-2.209, -2.15, 2.441], [-1.411, -1.544, 2.038], [-0.313, -1.626, 4.111], [1.073, -1.281, -2.148], [0.675, 0.017, 1.056], [-1.427, -1.092, 0.72], [1.388, 0.831, -2.557], [-0.361, 1.684, -1.345], [1.527, -0.178, 3.032], [-1.07, 2.342, -0.866], [0.673, 2.038, -2.129], [0.709, -0.423, 2.371], [0.944, 3.045, -2.407], [-0.34, -1.198, 2.837], [-1.322, -0.187, -1.692], [-0.392, -0.311, 0.216], [1.484, 0.623, 0.67], [2.258, 0.823, -3.193]]}

Bonds of each atom but hydrogen, with their lengths:
C1: C3 1.507, C11 1.507, H18 1.097, C19 1.511
C3: C1 1.507, H7 1.080, C10 1.345
C5: H4 1.080, C9 1.393, C17 1.380
F6: C17 1.344
C8: C15 1.387, C19 1.397, H20 1.082
C9: H2 1.081, C5 1.393, C19 1.391
C10: C3 1.345, C14 1.467, H21 1.078
C11: C1 1.507, H13 1.079, C14 1.345
C14: C10 1.467, C11 1.345, H16 1.079
C15: C8 1.387, H12 1.080, C17 1.385
C17: C5 1.380, F6 1.344, C15 1.385
C19: C1 1.511, C8 1.397, C9 1.391

Double bonds: C3=C10, C11=C14
Aromatic bonds: C5:C9, C5:C17, C8:C15, C8:C19, C9:C19, C15:C17

SMILES: Fc1ccc(C2C=CC=C2)cc1

Atoms in the order of the SMILES: F6, C17, C15, C8, C19, C1, C11, C14, C10, C3, C9, C5